**Computed effects of one substituent (gas phase, 298.15 K, ±0.5 kcal/mol)**

Bond dissociation enthalpy

{"substituent": "dimethylamino", "molecule": "CN(C)c1ccc(S)s1", "product": "CN(C)c1c[c]c(S)s1 + [H]", "bond_dissociation_enthalpy_kcal_per_mol": 115.5}
{"substituent": "methoxy", "molecule": "COc1ccc(S)s1", "product": "COc1c[c]c(S)s1 + [H]", "bond_dissociation_enthalpy_kcal_per_mol": 115.7}
{"substituent": "amino", "molecule": "Nc1ccc(S)s1", "product": "Nc1c[c]c(S)s1 + [H]", "bond_dissociation_enthalpy_kcal_per_mol": 115.7}
{"substituent": "hydroxy", "molecule": "Oc1ccc(S)s1", "product": "Oc1c[c]c(S)s1 + [H]", "bond_dissociation_enthalpy_kcal_per_mol": 115.8}
{"substituent": "acetoxy", "molecule": "CC(=O)Oc1ccc(S)s1", "product": "CC(=O)Oc1c[c]c(S)s1 + [H]", "bond_dissociation_enthalpy_kcal_per_mol": 115.9}
{"substituent": "tert-butyl", "molecule": "CC(C)(C)c1ccc(S)s1", "product": "CC(C)(C)c1c[c]c(S)s1 + [H]", "bond_dissociation_enthalpy_kcal_per_mol": 115.9}
{"substituent": "aminomethyl", "molecule": "NCc1ccc(S)s1", "product": "NCc1c[c]c(S)s1 + [H]", "bond_dissociation_enthalpy_kcal_per_mol": 115.9}
{"substituent": "methylthio", "molecule": "CSc1ccc(S)s1", "product": "CSc1c[c]c(S)s1 + [H]", "bond_dissociation_enthalpy_kcal_per_mol": 116.0}
{"substituent": "cyclopropyl", "molecule": "Sc1ccc(C2CC2)s1", "product": "Sc1[c]cc(C2CC2)s1 + [H]", "bond_dissociation_enthalpy_kcal_per_mol": 116.0}
{"substituent": "isopropyl", "molecule": "CC(C)c1ccc(S)s1", "product": "CC(C)c1c[c]c(S)s1 + [H]", "bond_dissociation_enthalpy_kcal_per_mol": 116.0}
{"substituent": "ethyl", "molecule": "CCc1ccc(S)s1", "product": "CCc1c[c]c(S)s1 + [H]", "bond_dissociation_enthalpy_kcal_per_mol": 116.0}
{"substituent": "methyl", "molecule": "Cc1ccc(S)s1", "product": "Cc1c[c]c(S)s1 + [H]", "bond_dissociation_enthalpy_kcal_per_mol": 116.0}
{"substituent": "benzyl", "molecule": "Sc1ccc(Cc2ccccc2)s1", "product": "Sc1[c]cc(Cc2ccccc2)s1 + [H]", "bond_dissociation_enthalpy_kcal_per_mol": 116.0}
{"substituent": "bromo", "molecule": "Sc1ccc(Br)s1", "product": "Sc1[c]cc(Br)s1 + [H]", "bond_dissociation_enthalpy_kcal_per_mol": 116.1}
{"substituent": "mercapto", "molecule": "Sc1ccc(S)s1", "product": "Sc1[c]cc(S)s1 + [H]", "bond_dissociation_enthalpy_kcal_per_mol": 116.1}
{"substituent": "acetamido", "molecule": "CC(=O)Nc1ccc(S)s1", "product": "CC(=O)Nc1c[c]c(S)s1 + [H]", "bond_dissociation_enthalpy_kcal_per_mol": 116.1}
{"substituent": "phenyl", "molecule": "Sc1ccc(-c2ccccc2)s1", "product": "Sc1[c]cc(-c2ccccc2)s1 + [H]", "bond_dissociation_enthalpy_kcal_per_mol": 116.1}
{"substituent": "fluoro", "molecule": "Fc1ccc(S)s1", "product": "Fc1c[c]c(S)s1 + [H]", "bond_dissociation_enthalpy_kcal_per_mol": 116.2}
{"substituent": "hydroxymethyl", "molecule": "OCc1ccc(S)s1", "product": "OCc1c[c]c(S)s1 + [H]", "bond_dissociation_enthalpy_kcal_per_mol": 116.2}
{"substituent": "H", "molecule": "Sc1cccs1", "product": "Sc1[c]ccs1 + [H]", "bond_dissociation_enthalpy_kcal_per_mol": 116.2}
{"substituent": "vinyl", "molecule": "C=Cc1ccc(S)s1", "product": "C=Cc1c[c]c(S)s1 + [H]", "bond_dissociation_enthalpy_kcal_per_mol": 116.3}
{"substituent": "acetyl", "molecule": "CC(=O)c1ccc(S)s1", "product": "CC(=O)c1c[c]c(S)s1 + [H]", "bond_dissociation_enthalpy_kcal_per_mol": 116.3}
{"substituent": "ethynyl", "molecule": "C#Cc1ccc(S)s1", "product": "C#Cc1c[c]c(S)s1 + [H]", "bond_dissociation_enthalpy_kcal_per_mol": 116.5}
{"substituent": "carbamoyl", "molecule": "NC(=O)c1ccc(S)s1", "product": "NC(=O)c1c[c]c(S)s1 + [H]", "bond_dissociation_enthalpy_kcal_per_mol": 116.5}
{"substituent": "methoxycarbonyl", "molecule": "COC(=O)c1ccc(S)s1", "product": "COC(=O)c1c[c]c(S)s1 + [H]", "bond_dissociation_enthalpy_kcal_per_mol": 116.6}
{"substituent": "carboxy", "molecule": "O=C(O)c1ccc(S)s1", "product": "O=C(O)c1c[c]c(S)s1 + [H]", "bond_dissociation_enthalpy_kcal_per_mol": 116.7}
{"substituent": "methylsulfonyl", "molecule": "CS(=O)(=O)c1ccc(S)s1", "product": "CS(=O)(=O)c1c[c]c(S)s1 + [H]", "bond_dissociation_enthalpy_kcal_per_mol": 116.7}
{"substituent": "nitro", "molecule": "O=[N+]([O-])c1ccc(S)s1", "product": "O=[N+]([O-])c1c[c]c(S)s1 + [H]", "bond_dissociation_enthalpy_kcal_per_mol": 116.9}
{"substituent": "trifluoromethyl", "molecule": "FC(F)(F)c1ccc(S)s1", "product": "FC(F)(F)c1c[c]c(S)s1 + [H]", "bond_dissociation_enthalpy_kcal_per_mol": 117.0}
{"substituent": "cyano", "molecule": "N#Cc1ccc(S)s1", "product": "N#Cc1c[c]c(S)s1 + [H]", "bond_dissociation_enthalpy_kcal_per_mol": 117.1}

Deprotonation enthalpy

{"substituent": "nitro", "molecule": "NC(CCc1ccccc1)C[N+](=O)[O-]", "product": "NC([CH-][N+](=O)[O-])CCc1ccccc1", "deprotonation_enthalpy_kcal_per_mol": 351.0}
{"substituent": "formyl", "molecule": "NC(CC=O)CCc1ccccc1", "product": "NC([CH-]C=O)CCc1ccccc1", "deprotonation_enthalpy_kcal_per_mol": 355.0}
{"substituent": "acetyl", "molecule": "CC(=O)CC(N)CCc1ccccc1", "product": "CC(=O)[CH-]C(N)CCc1ccccc1", "deprotonation_enthalpy_kcal_per_mol": 358.4}
{"substituent": "methylsulfonyl", "molecule": "CS(=O)(=O)CC(N)CCc1ccccc1", "product": "CS(=O)(=O)[CH-]C(N)CCc1ccccc1", "deprotonation_enthalpy_kcal_per_mol": 362.2}
{"substituent": "carboxy", "molecule": "NC(CCc1ccccc1)CC(=O)O", "product": "NC([CH-]C(=O)O)CCc1ccccc1", "deprotonation_enthalpy_kcal_per_mol": 363.2}
{"substituent": "methoxycarbonyl", "molecule": "COC(=O)CC(N)CCc1ccccc1", "product": "COC(=O)[CH-]C(N)CCc1ccccc1", "deprotonation_enthalpy_kcal_per_mol": 364.9}
{"substituent": "carbamoyl", "molecule": "NC(=O)CC(N)CCc1ccccc1", "product": "NC(=O)[CH-]C(N)CCc1ccccc1", "deprotonation_enthalpy_kcal_per_mol": 367.0}
{"substituent": "cyano", "molecule": "N#CCC(N)CCc1ccccc1", "product": "N#C[CH-]C(N)CCc1ccccc1", "deprotonation_enthalpy_kcal_per_mol": 368.9}

Imine formation with methylamine with CN

{"substituent": "bromo", "molecule": "CCC(Br)CC=O", "product": "CCC(Br)CC=NC + O", "reaction_enthalpy_kcal_per_mol": -4.9}
{"substituent": "trifluoromethyl", "molecule": "CCC(CC=O)C(F)(F)F", "product": "CCC(CC=NC)C(F)(F)F + O", "reaction_enthalpy_kcal_per_mol": -4.8}
{"substituent": "isopropyl", "molecule": "CCC(CC=O)C(C)C", "product": "CCC(CC=NC)C(C)C + O", "reaction_enthalpy_kcal_per_mol": -4.6}
{"substituent": "carbamoyl", "molecule": "CCC(CC=O)C(N)=O", "product": "CCC(CC=NC)C(N)=O + O", "reaction_enthalpy_kcal_per_mol": -4.2}
{"substituent": "2-furyl", "molecule": "CCC(CC=O)c1ccco1", "product": "CCC(CC=NC)c1ccco1 + O", "reaction_enthalpy_kcal_per_mol": -4.1}
{"substituent": "H", "molecule": "CCCCC=O", "product": "CCCCC=NC + O", "reaction_enthalpy_kcal_per_mol": -4.1}
{"substituent": "silyl", "molecule": "CCC([SiH3])CC=O", "product": "CCC([SiH3])CC=NC + O", "reaction_enthalpy_kcal_per_mol": -4.0}